Calculated forces (eV/Å, ±0.009) and positions (Å), distorted molecules. Atoms in the order of the SMILES, hydrogens last

C#Cc1cc(C=O)on1

Energy above the relaxed shape: 0.934 eV

{"atoms": ["C", "C", "C", "C", "C", "C", "O", "O", "N", "H", "H", "H"],
 "forces": [[0.013, -0.006, 0.028], [-0.026, 0.139, -0.014], [-0.013, -0.643, -0.161], [0.694, 1.932, 1.566], [-0.429, -12.734, -3.183], [-0.088, 1.355, 0.103], [-0.312, 0.804, -0.385], [0.346, 7.797, 2.111], [-0.501, 1.682, -0.543], [0.009, -0.012, 0.011], [0.166, -0.101, 0.265], [0.141, -0.213, 0.202]],
 "positions": [[-1.708, 1.481, -2.65], [-1.099, 1.151, -1.664], [-0.382, 0.714, -0.516], [-0.028, -0.616, -0.166], [0.644, -0.305, 1.046], [1.281, -1.407, 1.929], [1.295, -2.597, 1.727], [0.689, 0.843, 1.344], [0.043, 1.585, 0.381], [-2.245, 1.786, -3.514], [-0.233, -1.528, -0.694], [1.748, -0.952, 2.816]]}

N#C[C@@H](Cl)CO

Energy above the relaxed shape: 0.173 eV

{"atoms": ["N", "C", "C", "Cl", "C", "O", "H", "H", "H", "H"],
 "forces": [[0.382, 1.219, -0.402], [-0.431, -1.806, 0.547], [-1.967, 1.784, -0.667], [0.391, -0.323, 0.735], [0.329, -1.539, 1.344], [-0.461, 0.281, -0.818], [1.489, -0.312, -0.256], [0.342, -0.012, 0.007], [-0.605, 0.732, -1.052], [0.531, -0.022, 0.562]],
 "positions": [[-0.72, -2.78, 0.426], [-0.31, -1.755, 0.042], [0.257, -0.512, -0.39], [-0.51, -0.034, -2.015], [-0.038, 0.644, 0.596], [0.573, 1.831, 0.222], [1.283, -0.549, -0.585], [-1.128, 0.732, 0.722], [0.421, 0.283, 1.575], [0.097, 2.12, -0.582]]}

CN(/C=C\c1ccco1)CP(C)C

Energy above the relaxed shape: 10.415 eV

{"atoms": ["C", "N", "C", "C", "C", "C", "C", "C", "O", "C", "P", "C", "C", "H", "H", "H", "H", "H", "H", "H", "H", "H", "H", "H", "H", "H", "H", "H", "H"],
 "forces": [[-12.71, 10.078, 6.478], [2.275, -2.533, -12.893], [-9.896, 2.703, 2.533], [8.483, 0.03, 0.941], [-1.855, -0.01, -2.584], [3.23, 2.405, 3.415], [-2.398, -7.005, -5.307], [-5.465, 9.46, 2.625], [0.969, -2.861, 0.736], [-1.999, -1.724, -5.989], [3.616, -1.226, -0.041], [-1.599, 5.734, -0.505], [-0.511, -5.71, -0.262], [3.223, 1.033, -0.024], [10.14, -7.104, 7.811], [-0.557, -2.628, -0.563], [-0.493, -1.375, -2.84], [-0.494, -0.004, 0.557], [-1.42, -0.401, -0.436], [5.179, 1.175, 3.815], [1.585, -2.768, -2.071], [1.147, -0.116, 0.914], [0.105, 2.408, 2.398], [-0.427, -3.68, 1.002], [-0.439, -1.031, -0.478], [0.507, -0.098, 1.226], [0.231, 3.144, -0.74], [-0.199, 1.026, 0.731], [-0.226, 1.078, -0.45]],
 "positions": [[-1.014, -0.903, 1.246], [-1.034, -1.043, 0.04], [0.18, -1.598, -0.78], [1.329, -1.482, -0.359], [1.947, -0.742, 0.738], [3.076, -0.974, 1.36], [3.297, 0.341, 2.282], [2.334, 1.013, 1.833], [1.466, 0.594, 0.911], [-2.244, -0.766, -0.596], [-2.638, 0.911, -1.555], [-1.005, 0.696, -2.751], [-1.871, 2.15, -0.218], [-2.212, -1.277, 1.64], [-0.413, -1.307, 1.723], [-0.904, 0.313, 1.658], [-0.226, -1.793, -1.683], [2.103, -1.86, -1.061], [3.964, -1.624, 1.359], [4.118, 0.429, 2.751], [1.88, 2.062, 2.402], [-3.228, -1.009, -0.139], [-2.313, -1.616, -1.601], [-0.913, 2.091, -3.188], [-0.053, 0.767, -2.195], [-1.167, 0.226, -3.749], [-1.952, 3.012, -0.734], [-2.633, 1.866, 0.493], [-0.931, 1.668, 0.114]]}

CCC[C@@H]([SiH3])Br

Energy above the relaxed shape: 5.502 eV

{"atoms": ["C", "C", "C", "C", "Si", "Br", "H", "H", "H", "H", "H", "H", "H", "H", "H", "H", "H"],
 "forces": [[6.095, -7.874, 1.406], [-9.829, 7.627, 1.808], [12.079, -4.062, -1.032], [1.659, -3.583, -3.199], [3.38, 4.531, 2.786], [-3.512, -1.117, 3.905], [-5.793, 2.949, -0.985], [-0.858, 0.109, -0.079], [1.197, 3.241, -0.343], [6.13, -2.941, 1.407], [1.362, -1.031, -2.282], [-5.718, 3.01, -1.811], [-2.7, -1.237, 1.72], [-0.963, 0.691, -1.01], [-2.31, 1.133, -0.616], [-0.125, -0.773, -1.994], [-0.092, -0.676, 0.319]],
 "positions": [[-0.669, -1.535, -2.001], [-0.136, -1.52, -0.59], [-0.211, 0.147, -0.153], [0.388, 0.483, 1.233], [0.753, 2.157, 1.306], [-0.848, 0.032, 2.412], [-1.579, -1.297, -2.163], [0.143, -1.299, -2.702], [-0.938, -2.837, -2.11], [0.66, -1.95, -0.31], [-0.953, -1.682, 0.28], [-0.955, 0.576, -0.567], [0.796, 0.653, -0.932], [1.295, -0.149, 1.508], [-0.339, 2.956, 1.107], [1.109, 2.602, 2.864], [1.775, 2.747, 0.366]]}

CC/C=C(\B(O)O)C1CC1

Energy above the relaxed shape: 0.262 eV

{"atoms": ["C", "C", "C", "C", "B", "O", "O", "C", "C", "C", "H", "H", "H", "H", "H", "H", "H", "H", "H", "H", "H", "H", "H"],
 "forces": [[-0.001, 0.009, 0.019], [0.015, -0.039, 0.014], [0.024, 0.027, 0.002], [0.048, 0.108, -0.181], [0.011, 0.006, -0.03], [-0.011, -0.011, 0.007], [-0.014, -0.03, -0.003], [0.605, 0.647, -0.186], [0.679, -0.137, -0.736], [-6.052, -1.107, 1.702], [-0.005, 0.003, -0.003], [0.003, 0.0, -0.003], [-0.003, -0.003, -0.015], [0.006, 0.001, -0.004], [0.002, 0.008, 0.002], [0.0, 0.015, 0.005], [0.003, 0.003, -0.001], [-0.001, 0.025, 0.017], [-0.038, -0.074, 0.122], [-0.004, 0.135, -0.18], [-0.036, -0.083, 0.12], [1.187, -0.224, 0.384], [3.581, 0.716, -1.052]],
 "positions": [[-2.145, -1.851, 1.462], [-2.06, -0.636, 0.537], [-0.732, 0.044, 0.666], [0.303, -0.004, -0.19], [0.325, -0.804, -1.539], [-0.558, -1.809, -1.806], [1.269, -0.532, -2.49], [1.563, 0.747, 0.115], [1.564, 2.032, 0.882], [1.927, 2.073, -0.622], [-3.133, -2.305, 1.419], [-1.411, -2.599, 1.166], [-1.945, -1.572, 2.497], [-2.237, -0.947, -0.488], [-2.842, 0.076, 0.81], [-0.603, 0.617, 1.583], [-0.389, -2.19, -2.671], [1.829, 0.202, -2.228], [2.437, 0.123, 0.261], [0.613, 2.424, 1.206], [2.386, 2.22, 1.555], [1.064, 2.445, -1.232], [2.855, 2.269, -0.918]]}

N#CC[C@@H](N)C(=O)NCc1ccc(Cl)cc1

Energy above the relaxed shape: 2.341 eV

{"atoms": ["N", "C", "C", "C", "N", "C", "O", "N", "C", "C", "C", "C", "C", "Cl", "C", "C", "H", "H", "H", "H", "H", "H", "H", "H", "H", "H", "H", "H"],
 "forces": [[-0.009, 0.024, -0.004], [0.008, -0.021, -0.023], [-0.013, -0.009, 0.054], [0.105, -0.727, 0.198], [0.158, -0.079, -0.116], [0.638, -5.714, 1.08], [-0.131, 8.063, -2.516], [-0.653, -1.471, 1.404], [0.213, -0.246, -0.2], [-0.002, 0.11, 0.058], [-0.03, 0.004, 0.006], [0.007, 0.01, 0.002], [0.016, -0.002, 0.025], [-0.01, -0.003, -0.003], [-0.035, -0.013, -0.021], [-0.015, -0.002, -0.011], [0.038, -0.055, -0.063], [-0.003, 0.037, -0.01], [-0.021, -0.031, -0.005], [-0.011, -0.056, -0.031], [0.004, -0.011, 0.034], [-0.119, 0.178, 0.061], [-0.04, 0.056, 0.027], [-0.076, -0.005, 0.069], [-0.014, -0.031, 0.009], [-0.008, -0.004, -0.012], [0.001, -0.001, -0.005], [0.002, 0.002, -0.009]],
 "positions": [[-0.474, 0.538, 3.175], [-1.523, 0.259, 2.774], [-2.82, -0.033, 2.165], [-2.775, 0.313, 0.666], [-2.415, 1.688, 0.362], [-1.835, -0.684, -0.022], [-1.793, -2.202, 0.443], [-1.095, -0.169, -1.02], [-0.061, -0.934, -1.683], [1.324, -0.533, -1.237], [1.622, -0.419, 0.122], [2.895, -0.059, 0.542], [3.878, 0.185, -0.41], [5.468, 0.64, 0.106], [3.608, 0.075, -1.765], [2.325, -0.281, -2.17], [-3.04, -1.091, 2.289], [-3.586, 0.557, 2.665], [-3.767, 0.125, 0.256], [-3.185, 2.315, 0.547], [-1.633, 1.99, 0.932], [-1.177, 0.825, -1.167], [-0.152, -0.811, -2.762], [-0.252, -1.978, -1.441], [0.858, -0.609, 0.864], [3.123, 0.035, 1.593], [4.385, 0.272, -2.488], [2.107, -0.361, -3.227]]}